# Vibrations of O/N=C/[C@H]1OC[C@@H](CN2CC[C@H]3CS[C@H]3C2)[C@@H](C(F)(F)F)S1, C13H19F3N2O2S2 (calculated, isolated molecules, harmonic)

Frequencies (harmonic, cm-1): 15, 25, 44, 46, 54, 76, 88, 121, 123, 152, 168, 185, 190, 234, 240, 269, 288, 321, 329, 332, 366, 382, 397, 423, 428, 431, 452, 462, 481, 521, 539, 552, 593, 609, 636, 689, 706, 724, 741, 762, 780, 813, 862, 862, 888, 912, 921, 933, 961, 976, 989, 996, 1004, 1027, 1032, 1043, 1065, 1086, 1111, 1125, 1140, 1149, 1162, 1170, 1172, 1186, 1193, 1207, 1215, 1231, 1240, 1249, 1263, 1279, 1286, 1289, 1306, 1320, 1333, 1340, 1345, 1357, 1361, 1368, 1387, 1396, 1399, 1401, 1417, 1441, 1456, 1478, 1490, 1496, 1500, 1506, 1516, 1704, 2921, 2940, 2999, 3001, 3029, 3034, 3042, 3052, 3066, 3073, 3080, 3083, 3087, 3103, 3106, 3140, 3140, 3147, 3836
Zero-point energy: 857 kJ/mol
Entropy at 298.15 K (vibrations below 60 cm^-1 counted as 60): 631.9 J/(mol K)
Rotational constants (GHz): 0.367, 0.122, 0.099